Electron affinities of radicals, computed (isolated molecules, 298.15 K, ±0.5 kcal/mol):

radical	anion	electron affinity (kcal/mol)
CC(=N[O])N(C)C	CC(=N[O-])N(C)C	31.6
N[C](O)C(=O)OCC(N)=O	NC(=O)COC(=O)[C-](N)O	33.8
C=C(C)C[O]	C=C(C)C[O-]	44.9
NC(=O)[CH]OC(=O)C(N)O	NC(=O)[CH-]OC(=O)C(N)O	47.1
[NH]C(O)C(=O)OCC(N)=O	[NH-]C(O)C(=O)OCC(N)=O	56.5
C#CCOC(=O)[CH]C#N	C#CCOC(=O)[CH-]C#N	69.0
NC(=O)COC(=O)C(N)[O]	NC(=O)COC(=O)C(N)[O-]	71.3
[C]#CCOC(=O)CC#N	[C-]#CCOC(=O)CC#N	86.1
[NH]C(=O)COC(=O)C(N)O	[NH-]C(=O)COC(=O)C(N)O	86.1